Electron affinities of radicals, calculated (gas phase, 298.15 K, ±0.5 kcal/mol)

radical	anion	electron affinity (kcal/mol)
COc1ccc(N2C=C[N]C=C2)cc1	COc1ccc(N2C=C[N-]C=C2)cc1	19.6
CP(C)N1C=C[N]C=C1	CP(C)N1C=C[N-]C=C1	17.3
CS(=O)N1C=C[N]C=C1	CS(=O)N1C=C[N-]C=C1	32.6